**Bond lengths and angles, calculated (isolated molecules, atoms numbered as in the SMILES, hydrogens last)**

CSCCC(F)(F)F:

| bond | length (Å) |
| --- | --- |
| C1-S2 | 1.800 |
| S2-C3 | 1.803 |
| C3-C4 | 1.522 |
| C4-C5 | 1.504 |
| C5-F6 | 1.341 |
| C5-F7 | 1.338 |
| C5-F8 | 1.340 |
| C1-H9 | 1.087 |
| C1-H10 | 1.087 |
| C1-H11 | 1.088 |
| C3-H12 | 1.089 |
| C3-H13 | 1.090 |
| C4-H14 | 1.089 |
| C4-H15 | 1.088 |

| angle | value (degrees) |
| --- | --- |
| C1-S2-C3 | 99.8 |
| S2-C3-C4 | 113.0 |
| C3-C4-C5 | 112.3 |
| C4-C5-F6 | 111.9 |
| C4-C5-F7 | 111.4 |
| C4-C5-F8 | 111.9 |
| F6-C5-F7 | 107.1 |
| F6-C5-F8 | 107.0 |
| F7-C5-F8 | 107.2 |

CSCCCCl:

| bond | length (Å) |
| --- | --- |
| C1-S2 | 1.801 |
| S2-C3 | 1.806 |
| C3-C4 | 1.523 |
| C4-C5 | 1.513 |
| C5-Cl6 | 1.791 |
| C1-H7 | 1.087 |
| C1-H8 | 1.087 |
| C1-H9 | 1.089 |
| C3-H10 | 1.089 |
| C3-H11 | 1.090 |
| C4-H12 | 1.092 |
| C4-H13 | 1.093 |
| C5-H14 | 1.085 |
| C5-H15 | 1.086 |

| angle | value (degrees) |
| --- | --- |
| C1-S2-C3 | 99.7 |
| S2-C3-C4 | 114.6 |
| C3-C4-C5 | 113.7 |
| C4-C5-Cl6 | 111.2 |

CSCCCc1ccccc1:

| bond | length (Å) |
| --- | --- |
| C1-S2 | 1.800 |
| S2-C3 | 1.808 |
| C3-C4 | 1.524 |
| C4-C5 | 1.531 |
| C5-C6 | 1.504 |
| C6:C7 | 1.396 |
| C7:C8 | 1.390 |
| C8:C9 | 1.391 |
| C9:C10 | 1.390 |
| C10:C11 | 1.392 |
| C11:C6 | 1.394 |
| C1-H12 | 1.089 |
| C1-H13 | 1.087 |
| C1-H14 | 1.087 |
| C3-H15 | 1.091 |
| C3-H16 | 1.090 |
| C4-H17 | 1.092 |
| C4-H18 | 1.093 |
| C5-H19 | 1.090 |
| C5-H20 | 1.091 |
| C7-H21 | 1.083 |
| C8-H22 | 1.081 |
| C9-H23 | 1.081 |
| C10-H24 | 1.081 |
| C11-H25 | 1.083 |

| angle | value (degrees) |
| --- | --- |
| C1-S2-C3 | 99.8 |
| S2-C3-C4 | 115.3 |
| C3-C4-C5 | 114.0 |
| C4-C5-C6 | 112.3 |
| C5-C6-C7 | 120.4 |
| C5-C6-C11 | 121.1 |
| C7-C6-C11 | 118.5 |
| C6-C7-C8 | 120.9 |
| C7-C8-C9 | 120.1 |
| C8-C9-C10 | 119.6 |
| C9-C10-C11 | 120.2 |
| C10-C11-C6 | 120.8 |